# Calculated binding of pairs of molecules (gas phase, best geometry found, against the relaxed molecules far apart, machine-learned potential, ±0.004 eV)

pair                                                 binding energy (eV)  closest contact
O=C=O (carbon dioxide) with CCCC (butane)            0.075                O···H 2.90 Å
CSSC (dimethyl disulfide) with CP (methylphosphine)  0.139                H···H 2.60 Å
C#C[C@@H](Br)CO with CCl (chloromethane)             0.167                H···Cl 2.48 Å
C#CCC(Cl)Cl with CNC (dimethylamine)                 0.262                H···N 2.16 Å
[SiH3]N1CCCO1 with ClC(Cl)Cl (chloroform)            0.288                O···H 2.17 Å
CC(N)=O (acetamide) with CC#N (acetonitrile)         0.365                H···N 2.16 Å
C[S@@](=O)/C=C/O with O (water)                      0.453                O···H 1.84 Å
C/[N+]([O-])=C/CN with O=c1cccc[nH]1 (2-pyridone)    0.703                O···H 1.73 Å